Conformers, calculated (gas phase, atoms numbered as in the SMILES, hydrogens last, machine-learned potential, ±0.1 kcal/mol)

N[C@H](/C=N/O)c1cc(S)c2[nH]cnc2c1:

conformer	shape	energy above the lowest (kcal/mol)
1	H16-N1-C2-C3 178°; N1-C2-C3-N4 121°; C3-N4-O5-H20 180°; N1-C2-C6-C7 -156°; C7-C8-S9-H22 98°	0.00
2	H16-N1-C2-C3 178°; N1-C2-C3-N4 120°; C3-N4-O5-H20 -179°; N1-C2-C6-C7 42°; C7-C8-S9-H22 -95°	0.05
3	H16-N1-C2-C3 -57°; N1-C2-C3-N4 114°; C3-N4-O5-H20 -179°; N1-C2-C6-C7 -31°; C7-C8-S9-H22 -97°	0.63
4	H16-N1-C2-C3 -161°; N1-C2-C3-N4 11°; C3-N4-O5-H20 178°; N1-C2-C6-C7 50°; C7-C8-S9-H22 -96°	0.73
5	H16-N1-C2-C3 -43°; N1-C2-C3-N4 -3°; C3-N4-O5-H20 -179°; N1-C2-C6-C7 77°; C7-C8-S9-H22 -100°	1.14

N[C@H](/C=N\O)c1cc(S)c2[nH]cnc2c1:

conformer	shape	energy above the lowest (kcal/mol)
1	H16-N1-C2-C3 177°; N1-C2-C3-N4 145°; C3-N4-O5-H20 -178°; N1-C2-C6-C7 -153°; C7-C8-S9-H22 -97°	0.00
2	H16-N1-C2-C3 -178°; N1-C2-C3-N4 75°; C3-N4-O5-H20 178°; N1-C2-C6-C7 44°; C7-C8-S9-H22 -96°	0.34
3	H16-N1-C2-C3 69°; N1-C2-C3-N4 158°; C3-N4-O5-H20 -179°; N1-C2-C6-C7 63°; C7-C8-S9-H22 98°	1.43
4	H16-N1-C2-C3 -173°; N1-C2-C3-N4 162°; C3-N4-O5-H20 -179°; N1-C2-C6-C7 70°; C7-C8-S9-H22 -101°	1.53
5	H16-N1-C2-C3 -51°; N1-C2-C3-N4 68°; C3-N4-O5-H20 178°; N1-C2-C6-C7 -108°; C7-C8-S9-H22 -98°	1.61